Calculated positions (Å), molecules relaxed and distorted. Atoms in the order of the SMILES, hydrogens last

C=C[C@@H](OC/C=C/N)c1ccc(C)cc1:

Relaxed:
atom x y z
C1 -3.56 -0.20 -1.67
C2 -2.39 -0.79 -1.43
C3 -1.11 -0.08 -1.15
O4 -1.35 1.31 -1.23
C5 -0.17 2.11 -1.09
C6 0.84 1.88 -2.16
C7 2.05 1.36 -1.90
N8 3.02 1.03 -2.83
C9 -0.55 -0.48 0.20
C10 0.60 -1.25 0.30
C11 1.10 -1.63 1.54
C12 0.46 -1.24 2.72
C13 1.01 -1.61 4.06
C14 -0.70 -0.46 2.61
C15 -1.20 -0.10 1.37
H16 -4.45 -0.79 -1.85
H17 -3.64 0.88 -1.69
H18 -2.32 -1.88 -1.41
H19 -0.37 -0.37 -1.91
H20 -0.54 3.13 -1.11
H21 0.29 1.94 -0.11
H22 0.56 2.11 -3.18
H23 2.31 1.12 -0.88
H24 2.90 1.45 -3.74
H25 3.97 1.11 -2.51
H26 1.12 -1.55 -0.60
H27 2.00 -2.23 1.60
H28 1.51 -0.76 4.53
H29 1.72 -2.43 3.98
H30 0.21 -1.93 4.74
H31 -1.22 -0.16 3.51
H32 -2.11 0.50 1.30

2.51 eV higher:
atom x y z
C1 -3.54 -0.21 -1.68
C2 -2.46 -0.81 -1.37
C3 -1.03 -0.03 -1.14
O4 -1.34 1.29 -1.21
C5 -0.19 2.12 -1.09
C6 0.84 1.81 -2.12
C7 2.03 1.45 -1.90
N8 3.08 0.99 -2.86
C9 -0.55 -0.48 0.25
C10 0.51 -1.27 0.32
C11 1.11 -1.66 1.56
C12 0.45 -1.31 2.67
C13 0.96 -1.57 4.08
C14 -0.64 -0.47 2.61
C15 -1.21 -0.07 1.35
H16 -4.42 -0.66 -1.88
H17 -3.69 0.91 -1.64
H18 -2.29 -1.86 -1.45
H19 -0.40 -0.37 -1.89
H20 -0.47 3.16 -1.18
H21 0.34 1.94 -0.10
H22 0.51 2.15 -3.23
H23 2.32 1.16 -0.83
H24 2.90 1.46 -3.76
H25 4.04 1.08 -2.58
H26 1.17 -1.58 -0.63
H27 1.96 -2.27 1.57
H28 1.47 -0.80 4.52
H29 1.74 -2.42 3.94
H30 0.16 -1.97 4.74
H31 -1.25 -0.14 3.51
H32 -2.13 0.52 1.29

O=C/C=C/CS:

Relaxed:
atom x y z
O1 -3.32 -0.02 0.24
C2 -2.23 0.44 -0.05
C3 -0.96 -0.14 0.37
C4 0.20 0.44 0.03
C5 1.54 -0.10 0.39
S6 2.50 -0.54 -1.09
H7 -2.15 1.36 -0.65
H8 -0.99 -1.05 0.97
H9 0.18 1.34 -0.58
H10 1.47 -0.95 1.06
H11 2.15 0.67 0.87
H12 1.62 -1.44 -1.56

1.38 eV higher:
atom x y z
O1 -3.53 -0.12 0.29
C2 -2.23 0.44 -0.05
C3 -0.96 -0.14 0.37
C4 0.20 0.44 0.03
C5 1.54 -0.10 0.39
S6 2.50 -0.54 -1.09
H7 -2.15 1.36 -0.65
H8 -0.99 -1.05 0.97
H9 0.18 1.34 -0.58
H10 1.47 -0.95 1.06
H11 2.15 0.67 0.87
H12 1.62 -1.44 -1.56

C#CC[C@@H]1CCC=C1C#C:

Relaxed:
atom x y z
C1 1.49 -0.02 3.39
C2 0.74 -0.33 2.50
C3 -0.13 -0.69 1.38
C4 0.38 -0.12 0.05
C5 0.42 1.41 0.01
C6 0.09 1.79 -1.45
C7 -0.67 0.58 -1.94
C8 -0.50 -0.47 -1.13
C9 -1.02 -1.78 -1.33
C10 -1.43 -2.91 -1.44
H11 2.14 0.24 4.19
H12 -0.22 -1.77 1.31
H13 -1.14 -0.30 1.57
H14 1.38 -0.54 -0.12
H15 -0.36 1.80 0.66
H16 1.37 1.82 0.35
H17 0.99 1.93 -2.05
H18 -0.49 2.71 -1.52
H19 -1.22 0.56 -2.87
H20 -1.80 -3.90 -1.56

0.29 eV higher:
atom x y z
C1 1.51 -0.02 3.39
C2 0.73 -0.32 2.49
C3 -0.10 -0.70 1.39
C4 0.35 -0.15 0.10
C5 0.43 1.41 0.01
C6 0.08 1.75 -1.44
C7 -0.65 0.58 -1.93
C8 -0.49 -0.47 -1.12
C9 -1.01 -1.78 -1.35
C10 -1.44 -2.92 -1.45
H11 2.12 0.25 4.17
H12 -0.23 -1.76 1.28
H13 -1.16 -0.30 1.54
H14 1.38 -0.52 -0.14
H15 -0.36 1.82 0.66
H16 1.37 1.80 0.33
H17 0.99 1.92 -2.05
H18 -0.50 2.71 -1.52
H19 -1.21 0.55 -2.86
H20 -1.82 -3.91 -1.54

O=S(=O)(O)OCCCCc1ccccc1:

4.01 eV higher:
atom x y z
O1 -1.59 -1.29 -2.79
S2 -0.73 -0.02 -2.67
O3 -0.27 0.58 -3.81
O4 0.65 -0.42 -1.99
O5 -1.38 0.88 -1.71
C6 -0.82 2.09 -1.34
C7 0.00 2.09 -0.10
C8 -0.83 1.74 1.03
C9 -0.01 0.91 2.11
C10 0.29 -0.49 1.59
C11 -0.74 -1.38 0.96
C12 -0.41 -2.59 0.38
C13 0.92 -2.99 0.21
C14 2.06 -2.07 0.70
C15 1.63 -0.84 1.36
H16 0.51 -1.19 -1.30
H17 -0.15 2.42 -2.17
H18 -1.49 2.87 -1.30
H19 0.83 1.37 -0.15
H20 0.49 3.10 0.08
H21 -1.76 1.20 0.76
H22 -1.13 2.61 1.65
H23 0.72 1.26 2.51
H24 -0.83 0.63 2.99
H25 -1.76 -1.04 1.10
H26 -1.21 -3.13 0.00
H27 1.30 -3.81 -0.23
H28 3.02 -2.35 0.59
H29 2.38 -0.25 1.75

Relaxed:
atom x y z
O1 -1.56 -1.20 -2.76
S2 -0.70 -0.08 -2.69
O3 -0.32 0.66 -3.84
O4 0.65 -0.48 -1.99
O5 -1.37 0.88 -1.65
C6 -0.75 2.17 -1.38
C7 0.05 2.09 -0.10
C8 -0.82 1.72 1.11
C9 -0.09 0.82 2.11
C10 0.29 -0.50 1.50
C11 -0.70 -1.36 1.00
C12 -0.36 -2.55 0.37
C13 0.98 -2.91 0.23
C14 1.97 -2.07 0.73
C15 1.62 -0.88 1.36
H16 0.47 -1.15 -1.31
H17 -0.14 2.45 -2.24
H18 -1.58 2.86 -1.30
H19 0.84 1.36 -0.23
H20 0.53 3.06 0.06
H21 -1.71 1.20 0.76
H22 -1.17 2.62 1.62
H23 0.81 1.32 2.48
H24 -0.74 0.65 2.98
H25 -1.74 -1.09 1.09
H26 -1.13 -3.19 -0.02
H27 1.25 -3.83 -0.26
H28 3.01 -2.34 0.62
H29 2.40 -0.22 1.73

[SiH3][C@@H](Br)CCc1ccccc1:

Relaxed:
atom x y z
Si1 3.30 1.23 -0.45
C2 1.72 0.70 0.40
Br3 2.17 0.47 2.30
C4 0.57 1.68 0.24
C5 -0.76 1.22 0.86
C6 -1.23 -0.09 0.30
C7 -1.04 -1.29 1.00
C8 -1.43 -2.50 0.45
C9 -2.03 -2.54 -0.81
C10 -2.23 -1.36 -1.51
C11 -1.83 -0.14 -0.96
H12 3.72 2.54 0.08
H13 3.03 1.36 -1.90
H14 4.36 0.23 -0.24
H15 1.42 -0.30 0.08
H16 0.85 2.65 0.65
H17 0.42 1.81 -0.84
H18 -0.63 1.13 1.94
H19 -1.51 1.99 0.68
H20 -0.57 -1.26 1.97
H21 -1.28 -3.42 1.00
H22 -2.34 -3.48 -1.23
H23 -2.70 -1.38 -2.49
H24 -1.99 0.77 -1.51

0.49 eV higher:
atom x y z
Si1 3.32 1.23 -0.47
C2 1.71 0.71 0.46
Br3 2.14 0.50 2.29
C4 0.58 1.69 0.22
C5 -0.72 1.20 0.89
C6 -1.22 -0.08 0.30
C7 -0.98 -1.32 1.00
C8 -1.44 -2.48 0.47
C9 -2.01 -2.52 -0.79
C10 -2.25 -1.34 -1.53
C11 -1.85 -0.08 -0.95
H12 3.72 2.52 0.10
H13 3.01 1.34 -1.94
H14 4.37 0.18 -0.26
H15 1.43 -0.29 0.10
H16 0.83 2.66 0.64
H17 0.44 1.83 -0.86
H18 -0.63 1.17 1.92
H19 -1.49 1.95 0.67
H20 -0.57 -1.22 1.97
H21 -1.31 -3.43 0.99
H22 -2.32 -3.49 -1.27
H23 -2.71 -1.38 -2.46
H24 -1.98 0.80 -1.49

N#CN(Cc1ccccc1)C(=O)O:

Relaxed:
atom x y z
N1 2.31 0.50 2.64
C2 2.01 -0.17 1.74
N3 1.67 -0.86 0.64
C4 1.41 -0.11 -0.61
C5 0.03 0.48 -0.62
C6 -1.04 -0.23 -1.17
C7 -2.32 0.30 -1.15
C8 -2.55 1.55 -0.58
C9 -1.49 2.26 -0.03
C10 -0.21 1.73 -0.06
C11 1.33 -2.20 0.70
O12 0.92 -2.82 -0.24
O13 1.53 -2.69 1.93
H14 1.55 -0.81 -1.42
H15 2.17 0.67 -0.67
H16 -0.85 -1.21 -1.60
H17 -3.14 -0.26 -1.58
H18 -3.55 1.96 -0.57
H19 -1.67 3.23 0.41
H20 0.62 2.29 0.37
H21 1.28 -3.62 1.89

1.10 eV higher:
atom x y z
N1 2.31 0.50 2.64
C2 2.01 -0.17 1.74
N3 1.67 -0.86 0.64
C4 1.41 -0.11 -0.61
C5 0.00 0.63 -0.56
C6 -1.04 -0.23 -1.17
C7 -2.32 0.30 -1.15
C8 -2.55 1.55 -0.58
C9 -1.49 2.26 -0.03
C10 -0.21 1.73 -0.06
C11 1.33 -2.20 0.70
O12 0.92 -2.82 -0.24
O13 1.53 -2.69 1.93
H14 1.55 -0.81 -1.42
H15 2.17 0.67 -0.67
H16 -0.85 -1.21 -1.60
H17 -3.14 -0.26 -1.58
H18 -3.55 1.96 -0.57
H19 -1.67 3.23 0.41
H20 0.62 2.29 0.37
H21 1.28 -3.62 1.89